## Calculated vibrations (gas phase, harmonic)

### NC(=O)[C@@]12CC[C@@H](N)C[C@H]1CC[C@H]2COc1ccncn1, C15H22N4O2

Vibrational wavenumbers, cm⁻¹: 25, 43, 56, 71, 90, 100, 144, 157, 176, 200, 216, 237, 253, 274, 302, 324, 343, 368, 378, 386, 420, 438, 451, 468, 482, 517, 537, 559, 581, 582, 605, 630, 665, 682, 688, 761, 788, 803, 812, 845, 847, 859, 882, 916, 928, 961, 977, 982, 989, 1003, 1008, 1020, 1032, 1041, 1057, 1077, 1082, 1084, 1110, 1115, 1124, 1159, 1163, 1182, 1189, 1196, 1201, 1243, 1254, 1260, 1270, 1283, 1289, 1294, 1306, 1326, 1338, 1341, 1350, 1354, 1359, 1362, 1369, 1387, 1406, 1409, 1424, 1426, 1434, 1487, 1490, 1491, 1501, 1505, 1511, 1520, 1614, 1630, 1635, 1656, 1745, 2972, 3005, 3016, 3024, 3044, 3044, 3053, 3066, 3068, 3080, 3085, 3093, 3098, 3133, 3136, 3186, 3190, 3221, 3484, 3571, 3578, 3710
Zero-point energy: 232.7 kcal/mol
Entropy at 298.15 K (vibrations below 60 cm^-1 counted as 60): 577.5 J/(mol K)
Rotational constants (GHz): 0.529, 0.204, 0.185

### O=S(=O)(CCO)NCCl, C3H8ClNO3S

Vibrational wavenumbers, cm⁻¹: 49, 64, 82, 162, 184, 255, 266, 322, 382, 454, 471, 499, 513, 528, 586, 686, 738, 823, 867, 949, 998, 1047, 1099, 1146, 1186, 1201, 1220, 1248, 1330, 1334, 1393, 1398, 1437, 1452, 1464, 1495, 1520, 3031, 3076, 3112, 3128, 3146, 3203, 3596, 3784
Zero-point energy: 81.4 kcal/mol
Entropy at 298.15 K (vibrations below 60 cm^-1 counted as 60): 419.5 J/(mol K)
Rotational constants (GHz): 2.048, 0.723, 0.619